# Computed conformers (isolated molecules, atoms numbered as in the SMILES, hydrogens last, ±0.004 eV)

## CN[C@@H]1O[C@H](N(N)C(C)(C)C)C[C@H](C(=O)COC)S1

conformer,shape,energy above the lowest (eV)
1,C1-N2-C3-O4 -66°; O4-C5-N6-N7 -62°; C5-N6-N7-H26 -81°; C5-N6-C8-C9 41°; C12-C13-C14-O15 -13°; N2 on C3 equatorial; N6 on C5 equatorial; C14 on C13 equatorial,0.000
2,C1-N2-C3-O4 53°; O4-C5-N6-N7 -59°; C5-N6-N7-H26 -91°; C5-N6-C8-C9 -78°; C12-C13-C14-O15 -12°,0.106
3,C1-N2-C3-O4 49°; O4-C5-N6-N7 -61°; C5-N6-N7-H26 36°; C5-N6-C8-C9 42°; C12-C13-C14-O15 100°; N2 on C3 equatorial; N6 on C5 equatorial; C14 on C13 equatorial,0.118
4,C1-N2-C3-O4 -65°; O4-C5-N6-N7 -69°; C5-N6-N7-H26 89°; C5-N6-C8-C9 157°; C12-C13-C14-O15 97°; N2 on C3 equatorial; N6 on C5 equatorial; C14 on C13 equatorial,0.153
5,C1-N2-C3-O4 -67°; O4-C5-N6-N7 171°; C5-N6-N7-H26 154°; C5-N6-C8-C9 -80°; C12-C13-C14-O15 136°; N2 on C3 equatorial; N6 on C5 equatorial; C14 on C13 equatorial,0.309

## CN[C@@H]1O[C@@H](O)S[C@H]2CC[C@](Cl)(/C=C\[C@@H]3CCCNC3)CCC[C@@H]12

conformer,shape,energy above the lowest (eV)
1,C1-N2-C3-O4 -67°; O4-C5-O6-H31 59°; C10-C11-C13-C14 165°; C13-C14-C15-C16 -111°,0.000
2,C1-N2-C3-O4 -67°; O4-C5-O6-H31 60°; C10-C11-C13-C14 57°; C13-C14-C15-C16 -113°; N2 on C3 axial; O6 on C5 equatorial; C9 on C8 equatorial; C23 on C24 axial; C14 on C15 equatorial,0.074
3,C1-N2-C3-O4 -67°; O4-C5-O6-H31 58°; C10-C11-C13-C14 -127°; C13-C14-C15-C16 -100°,0.089
4,C1-N2-C3-O4 -77°; O4-C5-O6-H31 87°; C10-C11-C13-C14 67°; C13-C14-C15-C16 -124°,0.212

## CN[C@@H]1O[C@@]2(C)[C@@H]([C@@H](O)[C@@H]1N(C)C)[C@H]1S[C@H]1C[C@@H]2S(N)(=O)=O

conformer,shape,energy above the lowest (eV)
1,C1-N2-C3-O4 -92°; C7-C8-O9-H33 -70°; C8-C10-N11-C12 -55°; C17-C18-S19-N20 161°; C18-S19-N20-H46 77°; hydrogen bond N20-H···O4 2.20 Å,0.000
2,C1-N2-C3-O4 -159°; C7-C8-O9-H33 -79°; C8-C10-N11-C12 -76°; C17-C18-S19-N20 166°; C18-S19-N20-H46 -76°; hydrogen bond N20-H···O4 2.09 Å,0.200
3,C1-N2-C3-O4 -65°; C7-C8-O9-H33 144°; C8-C10-N11-C12 -63°; C17-C18-S19-N20 -50°; C18-S19-N20-H46 117°; hydrogen bond O9-H···N11 2.07 Å,0.211
4,C1-N2-C3-O4 -88°; C7-C8-O9-H33 -72°; C8-C10-N11-C12 69°; C17-C18-S19-N20 53°; C18-S19-N20-H46 -116°,0.217
5,C1-N2-C3-O4 -100°; C7-C8-O9-H33 148°; C8-C10-N11-C12 165°; C17-C18-S19-N20 -50°; C18-S19-N20-H46 -126°; hydrogen bond O9-H···N11 2.16 Å,0.253

## CN[C@@H]1O[C@@]2(C)[C@H]([C@H](O)[C@@H]1N(C)C)[C@H]1S[C@@H]1C[C@H]2S(N)(=O)=O

conformer,shape,energy above the lowest (eV)
1,C1-N2-C3-O4 -61°; C7-C8-O9-H33 -142°; C8-C10-N11-C12 -164°; C17-C18-S19-N20 -159°; C18-S19-N20-H46 -49°; hydrogen bond O9-H···N11 1.96 Å; hydrogen bond N20-H···O4 2.04 Å,0.000
2,C1-N2-C3-O4 -60°; C7-C8-O9-H33 -143°; C8-C10-N11-C12 73°; C17-C18-S19-N20 -154°; C18-S19-N20-H46 -78°; hydrogen bond O9-H···N11 1.96 Å; hydrogen bond N20-H···O4 2.20 Å,0.047
3,C1-N2-C3-O4 -108°; C7-C8-O9-H33 44°; C8-C10-N11-C12 80°; C17-C18-S19-N20 -164°; C18-S19-N20-H46 -54°; N2 on C3 equatorial; C6 on C5 axial; C18 on C5 equatorial; C14 on C7 equatorial; O9 on C8 equatorial; N11 on C10 axial; O4 on C5 equatorial; C6 on C5 axial; C8 on C7 equatorial; S15 on C14 equatorial; S15 on C16 equatorial; S19 on C18 axial; hydrogen bond N2-H···N11 2.15 Å; hydrogen bond N20-H···O4 2.03 Å,0.060
4,C1-N2-C3-O4 -61°; C7-C8-O9-H33 -88°; C8-C10-N11-C12 131°; C17-C18-S19-N20 -41°; C18-S19-N20-H46 112°; N2 on C3 equatorial; C6 on C5 axial; C18 on C5 equatorial; C14 on C7 equatorial; O9 on C8 equatorial; N11 on C10 axial; O4 on C5 equatorial; C6 on C5 axial; C8 on C7 equatorial; S15 on C14 equatorial; S15 on C16 equatorial; S19 on C18 axial; hydrogen bond O9-H···N11 2.03 Å,0.156
5,C1-N2-C3-O4 -52°; C7-C8-O9-H33 48°; C8-C10-N11-C12 88°; C17-C18-S19-N20 95°; C18-S19-N20-H46 -143°; N2 on C3 equatorial; C6 on C5 axial; C18 on C5 equatorial; C14 on C7 equatorial; O9 on C8 equatorial; N11 on C10 axial; O4 on C5 equatorial; C6 on C5 axial; C8 on C7 equatorial; S15 on C14 equatorial; S15 on C16 equatorial; S19 on C18 axial,0.233